Proton affinities (computed, gas phase, 298.15 K, machine-learned potential, ±0.02 eV):

C=CC(N=C=O)C(C)=O:

ion formed             atom  proton affinity (eV)
C=CC(N=C=O)C(C)=[OH+]  O     8.546
C=CC([NH+]=C=O)C(C)=O  N     8.413

CC(=O)Oc1ccnc(C(N)=O)n1:

ion formed                   atom  proton affinity (eV)
CC(=O)Oc1cc[nH+]c(C(N)=O)n1  N     9.704
CC(=O)Oc1ccnc(C(N)=O)[nH+]1  N     9.663
CC(=O)Oc1ccnc(C(N)=[OH+])n1  O     9.560

CC(C)(C)c1cc2ccc(S(C)(=O)=O)cc2o1:

ion formed                             atom  proton affinity (eV)
CC(C)(C)c1cc2ccc(S(C)(=O)=[OH+])cc2o1  O     8.818

N#Cc1cccc2cc(CN)[nH]c12:

ion formed                    atom  proton affinity (eV)
N#Cc1cccc2cc(C[NH3+])[nH]c12  N     9.180
[NH+]#Cc1cccc2cc(CN)[nH]c12   N     8.720

COCC(C)C(C)=O:

ion formed         atom  proton affinity (eV)
COCC(C)C(C)=[OH+]  O     9.199